# Bond strengths, computed (isolated molecules, 298.15 K, ±3 kJ/mol)

## OCc1ccc2cc(CO)oc2c1

| bond | radicals formed | bond dissociation enthalpy (kJ/mol) |
| --- | --- | --- |
| C-O | [CH2]c1cc2ccc(CO)cc2o1 + [OH] (hydroxyl radical) | 322.0 |
| C-H | O[CH]c1cc2ccc(CO)cc2o1 + [H] (hydrogen atom) | 336.6 |
| C-O | [OH] (hydroxyl radical) + [CH2]c1ccc2cc(CO)oc2c1 | 337.2 |
| C-H | O[CH]c1ccc2cc(CO)oc2c1 + [H] (hydrogen atom) | 344.9 |
| C-C | [CH2]O + OCc1cc2cc[c]cc2o1 | 416.2 |
| O-H | [O]Cc1ccc2cc(CO)oc2c1 + [H] (hydrogen atom) | 438.4 |
| O-H | [O]Cc1cc2ccc(CO)cc2o1 + [H] (hydrogen atom) | 443.9 |
| C-C | OCc1ccc2c[c]oc2c1 + [CH2]O | 451.7 |
| C-H | OCc1c[c]c2cc(CO)oc2c1 + [H] (hydrogen atom) | 474.4 |
| C-H | OCc1[c]cc2cc(CO)oc2c1 + [H] (hydrogen atom) | 475.5 |
| C-H | OCc1[c]c2oc(CO)cc2cc1 + [H] (hydrogen atom) | 481.3 |
| C-H | OCc1ccc2[c]c(CO)oc2c1 + [H] (hydrogen atom) | 503.2 |

## OCc1ccc2cc(Cc3ccccc3)oc2c1

| bond | radicals formed | bond dissociation enthalpy (kJ/mol) |
| --- | --- | --- |
| C-H | OCc1ccc2cc([CH]c3ccccc3)oc2c1 + [H] (hydrogen atom) | 334.7 |
| C-O | [OH] (hydroxyl radical) + [CH2]c1ccc2cc(Cc3ccccc3)oc2c1 | 337.5 |
| C-H | O[CH]c1ccc2cc(Cc3ccccc3)oc2c1 + [H] (hydrogen atom) | 346.3 |
| C-C | [CH2]c1cc2ccc(CO)cc2o1 + [c]1ccccc1 (phenyl radical) | 365.9 |
| C-C | [CH2]O + [c]1ccc2cc(Cc3ccccc3)oc2c1 | 416.2 |
| C-C | OCc1ccc2c[c]oc2c1 + [CH2]c1ccccc1 (benzyl radical) | 421.7 |
| O-H | [O]Cc1ccc2cc(Cc3ccccc3)oc2c1 + [H] (hydrogen atom) | 438.3 |
| C-H | OCc1ccc2cc(Cc3c[c]ccc3)oc2c1 + [H] (hydrogen atom) | 471.5 |
| C-H | OCc1ccc2cc(Cc3[c]cccc3)oc2c1 + [H] (hydrogen atom) | 472.3 |
| C-H | OCc1ccc2cc(Cc3cc[c]cc3)oc2c1 + [H] (hydrogen atom) | 472.5 |
| C-H | OCc1[c]cc2cc(Cc3ccccc3)oc2c1 + [H] (hydrogen atom) | 473.8 |
| C-H | OCc1c[c]c2cc(Cc3ccccc3)oc2c1 + [H] (hydrogen atom) | 474.0 |
| C-H | OCc1[c]c2oc(Cc3ccccc3)cc2cc1 + [H] (hydrogen atom) | 481.0 |
| C-H | OCc1ccc2[c]c(Cc3ccccc3)oc2c1 + [H] (hydrogen atom) | 504.8 |